Computed bond strengths of CP(C)C1NC1CCl (isolated molecules, 298.15 K, from a machine-learned potential, ±0.5 kcal/mol)

bond	radicals formed	bond dissociation enthalpy (kcal/mol)
C-H	CP(C)C1N[C]1CCl + hydrogen atom, [H]	105.0
C-H	CP(C)[C]1NC1CCl + hydrogen atom, [H]	98.9
C-H	[CH2]P(C)C1NC1CCl + hydrogen atom, [H]	98.1
C-H	CP(C)C1NC1[CH]Cl + hydrogen atom, [H]	96.2
C-C	CP(C)C1[CH]N1 + [CH2]Cl	95.8
N-H	CP(C)C1[N]C1CCl + hydrogen atom, [H]	95.5
C-Cl	[CH2]C1NC1P(C)C + chlorine atom, [Cl]	83.0
C-P	C[P]C + ClCC1[CH]N1	79.8
C-P	methyl radical, [CH3] + C[P]C1NC1CCl	74.9